Effects of one substituent (computed, isolated molecules, 298.15 K, ±2 kJ/mol)

Bond dissociation enthalpy:

| substituent | molecule | product | bond dissociation enthalpy (kJ/mol) |
| --- | --- | --- | --- |
| H | C#Cc1cccnc1 (3-ethynylpyridine) | C#Cc1[c]ccnc1 + [H] | 474 |
| aminomethyl | C#Cc1cncc(CN)c1 | C#Cc1[c]c(CN)cnc1 + [H] | 475 |
| methoxy | C#Cc1cncc(OC)c1 | C#Cc1[c]c(OC)cnc1 + [H] | 475 |
| amino | C#Cc1cncc(N)c1 | C#Cc1[c]c(N)cnc1 + [H] | 477 |
| ethynyl | C#Cc1cncc(C#C)c1 | C#Cc1[c]c(C#C)cnc1 + [H] | 480 |

| substituent | molecule | product | bond dissociation enthalpy (kJ/mol) |
| --- | --- | --- | --- |
| dimethylamino | CN(C)CNc1cccc(C(C)(C)C)c1 | CN(C)CNc1c[c]cc(C(C)(C)C)c1 + [H] | 469 |
| phenyl | CC(C)(C)c1cccc(NCc2ccccc2)c1 | CC(C)(C)c1c[c]cc(NCc2ccccc2)c1 + [H] | 469 |
| vinyl | C=CCNc1cccc(C(C)(C)C)c1 | C=CCNc1c[c]cc(C(C)(C)C)c1 + [H] | 469 |
| carboxy | CC(C)(C)c1cccc(NCC(=O)O)c1 | CC(C)(C)c1c[c]cc(NCC(=O)O)c1 + [H] | 469 |
| ethynyl | C#CCNc1cccc(C(C)(C)C)c1 | C#CCNc1c[c]cc(C(C)(C)C)c1 + [H] | 469 |

Proton affinity:

| substituent | molecule | product | proton affinity (kJ/mol) |
| --- | --- | --- | --- |
| nitro | C#CCC(=O)C[N+](=O)[O-] | C#CCC(=[OH+])C[N+](=O)[O-] | 782 |
| nitroamino | C#CCC(=O)CN[N+](=O)[O-] | C#CCC(=[OH+])CN[N+](=O)[O-] | 799 |
| mercapto | C#CCC(=O)CS | C#CCC(=[OH+])CS | 825 |
| methoxy | C#CCC(=O)COC | C#CCC(=[OH+])COC | 842 |
| cyclopropyl | C#CCC(=O)CC1CC1 | C#CCC(=[OH+])CC1CC1 | 844 |